Calculated positions (Å), molecules relaxed and distorted. Atoms in the order of the SMILES, hydrogens last

## COC/C=C/C(=O)Cc1ccc(N)cc1

Relaxed:
Positions:
C1 -2.840 3.478 0.945
O2 -2.122 2.555 0.159
C3 -2.976 1.809 -0.667
C4 -2.204 0.826 -1.473
C5 -0.883 0.655 -1.401
C6 -0.200 -0.345 -2.259
O7 -0.801 -1.060 -3.038
C8 1.303 -0.449 -2.084
C9 1.624 -0.995 -0.715
C10 2.227 -0.213 0.266
C11 2.487 -0.720 1.534
C12 2.143 -2.033 1.853
N13 2.345 -2.532 3.143
C14 1.530 -2.821 0.875
C15 1.276 -2.306 -0.387
H16 -2.116 4.021 1.545
H17 -3.546 2.967 1.605
H18 -3.393 4.184 0.318
H19 -3.535 2.474 -1.341
H20 -3.722 1.275 -0.063
H21 -2.769 0.210 -2.163
H22 -0.287 1.245 -0.718
H23 1.744 0.543 -2.196
H24 1.686 -1.098 -2.870
H25 2.505 0.808 0.039
H26 2.956 -0.093 2.281
H27 2.435 -3.533 3.186
H28 3.086 -2.079 3.647
H29 1.250 -3.840 1.109
H30 0.796 -2.931 -1.130

418.0 kJ/mol higher:
Positions:
C1 -2.889 3.562 0.951
O2 -2.167 2.608 0.187
C3 -3.056 1.844 -0.565
C4 -2.202 0.865 -1.382
C5 -0.902 0.523 -1.313
C6 -0.203 -0.321 -2.219
O7 -0.742 -1.039 -3.127
C8 1.373 -0.575 -2.150
C9 1.708 -1.019 -0.732
C10 2.219 -0.096 0.278
C11 2.459 -0.755 1.568
C12 2.135 -2.005 1.911
N13 2.308 -2.632 3.055
C14 1.580 -2.840 0.873
C15 1.255 -2.287 -0.292
H16 -2.194 3.904 1.522
H17 -3.442 2.988 1.481
H18 -3.438 4.146 0.401
H19 -3.597 2.324 -1.311
H20 -3.919 1.172 0.066
H21 -2.813 0.347 -2.139
H22 -0.291 1.184 -0.731
H23 1.747 0.456 -2.318
H24 1.684 -1.140 -2.827
H25 2.477 0.822 0.055
H26 2.931 -0.143 2.220
H27 2.490 -3.571 3.138
H28 2.957 -2.182 3.671
H29 1.220 -3.815 1.110
H30 0.871 -2.893 -1.118

## O=C[C@@H](CS)C(F)F

Relaxed:
Positions:
O1 1.816 0.301 -1.168
C2 1.404 0.496 -0.049
C3 -0.029 0.221 0.364
C4 -0.949 0.009 -0.829
S5 -1.199 1.499 -1.826
C6 -0.036 -0.998 1.268
F7 -1.278 -1.191 1.775
F8 0.802 -0.797 2.319
H9 2.070 0.872 0.741
H10 -0.374 1.061 0.973
H11 -1.939 -0.272 -0.479
H12 -0.573 -0.788 -1.467
H13 0.015 1.504 -2.385
H14 0.269 -1.914 0.763

50.9 kJ/mol higher:
Positions:
O1 1.792 0.295 -1.224
C2 1.433 0.508 -0.071
C3 -0.087 0.189 0.372
C4 -0.992 -0.021 -0.802
S5 -1.148 1.400 -1.823
C6 -0.023 -0.952 1.249
F7 -1.326 -1.136 1.754
F8 0.774 -0.784 2.292
H9 2.084 0.931 0.749
H10 -0.351 1.068 0.964
H11 -1.980 -0.287 -0.393
H12 -0.596 -0.797 -1.513
H13 0.013 1.502 -2.471
H14 0.267 -1.865 0.771

## O=C(O)COCCF

873.1 kJ/mol higher:
Positions:
O1 -0.414 1.093 1.906
C2 0.712 0.436 1.747
O3 1.243 0.023 2.810
C4 1.396 -0.092 0.491
O5 0.549 0.075 -0.589
C6 -0.606 -0.405 -0.723
C7 -1.352 0.233 -2.010
F8 -0.796 -0.417 -2.949
H9 1.185 0.305 3.658
H10 1.146 -1.233 0.745
H11 2.230 0.346 0.306
H12 -1.302 0.150 0.094
H13 -0.637 -1.112 -0.948
H14 -2.318 -0.143 -2.172
H15 -1.266 1.180 -2.388

Relaxed:
Positions:
O1 -0.299 1.056 1.951
C2 0.687 0.389 1.809
O3 1.459 -0.028 2.832
C4 1.247 -0.110 0.491
O5 0.530 0.336 -0.615
C6 -0.722 -0.305 -0.771
C7 -1.312 0.127 -2.079
F8 -0.610 -0.433 -3.134
H9 1.057 0.321 3.638
H10 1.297 -1.204 0.539
H11 2.266 0.262 0.400
H12 -1.402 -0.023 0.038
H13 -0.591 -1.393 -0.767
H14 -2.346 -0.207 -2.152
H15 -1.262 1.209 -2.179

## CS(=O)(=O)C=C=CCc1ccc(C#N)cc1

Relaxed:
Positions:
C1 2.662 0.312 1.097
S2 2.238 -1.391 1.285
O3 2.144 -1.979 -0.017
O4 3.106 -1.952 2.277
C5 0.616 -1.299 1.981
C6 -0.389 -1.816 1.330
C7 -1.338 -2.349 0.610
C8 -2.119 -1.599 -0.443
C9 -1.541 -0.248 -0.752
C10 -2.164 0.919 -0.315
C11 -1.608 2.165 -0.579
C12 -0.411 2.247 -1.291
C13 0.174 3.528 -1.563
N14 0.654 4.560 -1.777
C15 0.223 1.083 -1.735
C16 -0.340 -0.153 -1.460
H17 3.667 0.326 0.680
H18 2.653 0.789 2.072
H19 1.953 0.779 0.417
H20 0.543 -0.835 2.955
H21 -1.574 -3.396 0.761
H22 -3.158 -1.503 -0.122
H23 -2.127 -2.212 -1.346
H24 -3.092 0.856 0.237
H25 -2.092 3.068 -0.239
H26 1.148 1.154 -2.287
H27 0.169 -1.054 -1.775

137.6 kJ/mol higher:
Positions:
C1 2.679 0.281 1.050
S2 2.196 -1.330 1.301
O3 2.126 -2.031 0.029
O4 3.119 -1.947 2.282
C5 0.663 -1.287 1.964
C6 -0.394 -1.833 1.383
C7 -1.419 -2.312 0.637
C8 -2.124 -1.644 -0.394
C9 -1.553 -0.227 -0.737
C10 -2.171 0.927 -0.301
C11 -1.610 2.271 -0.538
C12 -0.392 2.247 -1.321
C13 0.148 3.531 -1.545
N14 0.677 4.493 -1.787
C15 0.262 1.096 -1.719
C16 -0.384 -0.113 -1.450
H17 3.730 0.290 0.639
H18 2.695 0.735 2.072
H19 1.962 0.777 0.404
H20 0.509 -0.809 2.903
H21 -1.554 -3.419 0.773
H22 -3.162 -1.473 -0.170
H23 -2.113 -2.215 -1.360
H24 -3.092 0.869 0.230
H25 -2.096 3.132 -0.302
H26 1.159 1.176 -2.314
H27 0.184 -1.070 -1.754